Computed reaction enthalpies from bond strengths (isolated molecules, 298.15 K, bond dissociation enthalpies in kJ/mol, machine-learned potential, ±2 kJ/mol):

FC(F)(F)OCCCCl + CCl -> CCOC(F)(F)F + ClCCCl: ΔH -4 kJ/mol
  broken: C-C in FC(F)(F)OCCCCl 381, C-Cl in CCl 350
  formed: C-C in CCOC(F)(F)F 385, C-Cl in ClCCCl 350

FC(F)(F)c1ccc(C2OCOO2)cc1 + ClCl -> Cl + FC(F)(F)c1ccc(C2OCOO2)c(Cl)c1: ΔH -115 kJ/mol
  broken: H-C in FC(F)(F)c1ccc(C2OCOO2)cc1 478, Cl-Cl in ClCl 242
  formed: H-Cl in Cl 431, C-Cl in FC(F)(F)c1ccc(C2OCOO2)c(Cl)c1 404